Reaction enthalpies from bond strengths (computed, isolated molecules, 298.15 K, bond dissociation enthalpies in kJ/mol, ±2 kJ/mol):

CC(=O)COCOCC1CO1 + F (hydrogen fluoride) -> FCC1CO1 (fluoromethyloxirane) + CC(=O)COCO: ΔH 18.8 kJ/mol
  broken: C-O in CC(=O)COCOCC1CO1 342.6, F-H in F (hydrogen fluoride) 570.3
  formed: C-F in FCC1CO1 (fluoromethyloxirane) 454.6, O-H in CC(=O)COCO 439.5

CC(C)CCC(C)Cl + S (hydrogen sulfide) -> CC(C)CCC(C)S + Cl (hydrogen chloride): ΔH -1.3 kJ/mol
  broken: C-Cl in CC(C)CCC(C)Cl 358.5, S-H in S (hydrogen sulfide) 380.5
  formed: C-S in CC(C)CCC(C)S 309.2, Cl-H in Cl (hydrogen chloride) 431.1